Calculated reaction enthalpies from bond strengths (gas phase, 298.15 K, bond dissociation enthalpies in kJ/mol, from a machine-learned potential, ±1.9 kJ/mol):

CCC(=O)NCO + N -> CCC(N)=O + NCO
Broken: C-N in CCC(=O)NCO 407, N-H in N 449
Formed: C-N in CCC(N)=O 410, N-H in NCO 424
ΔH = 856 - 834 = 22 kJ/mol

CCCC(=O)NC + C -> CCC + CNC(C)=O
Broken: C-C in CCCC(=O)NC 359, C-H in C 438
Formed: C-C in CCC 372, C-H in CNC(C)=O 412
ΔH = 797 - 784 = 13 kJ/mol